# Computed proton affinities of CC(=O)CC(=O)CC#N (isolated molecules, 298.15 K, ±0.5 kcal/mol)

| ion formed | atom | proton affinity (kcal/mol) |
| --- | --- | --- |
| CC(=[OH+])CC(=O)CC#N | O | 197.2 |
| CC(=O)CC(=O)CC#[NH+] | N | 190.4 |